**Bond strengths, computed (gas phase, 298.15 K, machine-learned potential, ±2 kJ/mol)**

C#Cc1ccc(CO)nn1:

bond: radicals formed, bond dissociation enthalpy (kJ/mol)
C-H: C#Cc1ccc([CH]O)nn1 + [H], 329
C-O: C#Cc1ccc([CH2])nn1 + [OH], 350
C-C: C#Cc1cc[c]nn1 + [CH2]O, 416
O-H: C#Cc1ccc(C[O])nn1 + [H], 445
C-H: C#Cc1c[c]c(CO)nn1 + [H], 467
C-H: C#Cc1[c]cc(CO)nn1 + [H], 472
C-H: [C]#Cc1ccc(CO)nn1 + [H], 561
C-C: [C]#C + OCc1cc[c]nn1, 562

CCC(N)C(=O)NCNC(C)=O:

C-C: [CH2]C + CC(=O)NCNC(=O)[CH]N, 315
C-N: CC[CH]C(=O)NCNC(C)=O + [NH2], 342
C-C: CC[CH]N + CC(=O)NCN[C]=O, 350
C-H: CC[C](N)C(=O)NCNC(C)=O + [H], 356
C-C: CCC(N)C(=O)NCN[C]=O + [CH3], 372
C-C: [CH3] + [CH2]C(N)C(=O)NCNC(C)=O, 377
C-H: CCC(N)C(=O)N[CH]NC(C)=O + [H], 378
C-N: [CH2]NC(=O)C(N)CC + CC([NH])=O, 387
C-N: CCC(N)C([NH])=O + [CH2]NC(C)=O, 398
C-H: [CH2]C(=O)NCNC(=O)C(N)CC + [H], 411
C-H: C[CH]C(N)C(=O)NCNC(C)=O + [H], 415
C-N: CCC(N)C(=O)NC[NH] + C[C]=O, 416
C-N: CCC(N)[C]=O + CC(=O)NC[NH], 418
N-H: CCC([NH])C(=O)NCNC(C)=O + [H], 420
C-H: [CH2]CC(N)C(=O)NCNC(C)=O + [H], 421
N-H: CCC(N)C(=O)NC[N]C(C)=O + [H], 458
N-H: CCC(N)C(=O)[N]CNC(C)=O + [H], 468

C#Cc1ccc2ccc(C(C)(C)C)nc2c1:

C-C: C#Cc1ccc2ccc([C](C)C)nc2c1 + [CH3], 315
C-C: C#Cc1ccc2cc[c]nc2c1 + C[C](C)C, 398
C-H: C#Cc1ccc2ccc(C([CH2])(C)C)nc2c1 + [H], 427
C-H: C#Cc1ccc2c[c]c(C(C)(C)C)nc2c1 + [H], 467
C-H: C#Cc1ccc2[c]cc(C(C)(C)C)nc2c1 + [H], 469
C-H: C#Cc1c[c]c2ccc(C(C)(C)C)nc2c1 + [H], 473
C-H: C#Cc1[c]cc2ccc(C(C)(C)C)nc2c1 + [H], 478
C-H: C#Cc1[c]c2nc(C(C)(C)C)ccc2cc1 + [H], 486
C-H: [C]#Cc1ccc2ccc(C(C)(C)C)nc2c1 + [H], 547
C-C: [C]#C + CC(C)(C)c1ccc2cc[c]cc2n1, 584

CC(C)(C)C1C=CC1:

C-C: C[C](C)C + [CH]1C=CC1, 326
C-C: [CH3] + C[C](C)C1C=CC1, 363
C-H: CC(C)(C)[C]1C=CC1 + [H], 371
C-H: CC(C)(C)C1[CH]C=C1 + [H], 378
C-H: [CH2]C(C)(C)C1C=CC1 + [H], 425
C-H: CC(C)(C)C1[C]=CC1 + [H], 464
C-H: CC(C)(C)C1C=[C]C1 + [H], 465

C#CCC(N)COC:

C-C: C#C[CH2] + COC[CH]N, 305
C-C: C#CC[CH]N + [CH2]OC, 340
C-O: C#CCC(N)C[O] + [CH3], 351
C-O: C#CCC([CH2])N + C[O], 364
C-N: C#CC[CH]COC + [NH2], 373
C-H: C#C[CH]C(N)COC + [H], 376
C-H: C#CC[C](N)COC + [H], 385
C-H: C#CCC(N)[CH]OC + [H], 401
C-H: C#CCC(N)CO[CH2] + [H], 405
N-H: C#CCC([NH])COC + [H], 423
C-C: [C]#C + [CH2]C(N)COC, 527
C-H: [C]#CCC(N)COC + [H], 557

CSCN=CCC#N:

C-S: C[S] + [CH2]N=CCC#N, 260
C-N: [CH2]SC + [N]=CCC#N, 294
C-S: [CH3] + N#CCC=NC[S], 311
C-H: CS[CH]N=CCC#N + [H], 344
C-C: [CH]=NCSC + [CH2]C#N, 349
C-H: CSCN=C[CH]C#N + [H], 355
C-H: [CH2]SCN=CCC#N + [H], 401
C-H: CSCN=[C]CC#N + [H], 416
C-C: [CH2]C=NCSC + [C]#N, 453

O=C(NCS)OCCO:

C-S: [CH2]NC(=O)OCCO + [SH], 290
C-C: [CH2]OC(=O)NCS + [CH2]O, 368
S-H: O=C(NC[S])OCCO + [H], 370
C-H: O=C(NCS)OC[CH]O + [H], 382
C-N: [NH]C(=O)OCCO + [CH2]S, 383
C-O: [O]C(=O)NCS + [CH2]CO, 386
C-H: O=C(N[CH]S)OCCO + [H], 388
C-O: [CH2]COC(=O)NCS + [OH], 403
C-H: O=C(NCS)O[CH]CO + [H], 418
C-O: O=[C]NCS + [O]CCO, 423
C-N: O=[C]OCCO + [NH]CS, 428
O-H: [O]CCOC(=O)NCS + [H], 448
N-H: O=C([N]CS)OCCO + [H], 454

C=CC(=C)c1ccncc1:

C-H: C=[C]C(=C)c1ccncc1 + [H], 421
C-C: C=[C]C=C + [c]1ccncc1, 435
C-C: [CH]=C + C=[C]c1ccncc1, 445
C-H: C=CC(=C)c1c[c]ncc1 + [H], 449
C-H: [CH]=CC(=C)c1ccncc1 + [H], 464
C-H: [CH]=C(C=C)c1ccncc1 + [H], 470
C-H: C=CC(=C)c1[c]cncc1 + [H], 476